Acidities, computed (gas phase, 298.15 K, ±0.4 kcal/mol)

CC(Cl)CCN:

ion formed	atom	deprotonation enthalpy (kcal/mol)
CC(Cl)CC[NH-]	N	388.3

NC(=O)C1CCC(=O)O1:

ion formed	atom	deprotonation enthalpy (kcal/mol)
[NH-]C(=O)C1CCC(=O)O1	N	349.9
NC(=O)C1C[CH-]C(=O)O1	C	359.4
NC(=O)[C-]1CCC(=O)O1	C	367.3

CC(=O)CCCO:

ion formed	atom	deprotonation enthalpy (kcal/mol)
CC(=O)[CH-]CCO	C	354.8
[CH2-]C(=O)CCCO	C	355.5